Computed conformers of C[C@@H]1CNC[C@H](/C=C/c2nc(NO)cc3c2OCCC3)C1 (isolated molecules, atoms numbered as in the SMILES, hydrogens last, from a machine-learned potential, ±0.1 kcal/mol)

| conformer | shape | ΔE (kcal/mol) |
| --- | --- | --- |
| 1 | C5-C6-C7-C8 119°; C7-C8-C9-N10 176°; N10-C11-N12-O13 149°; C11-N12-O13-H35 126°; C1 on C2 equatorial; C7 on C6 equatorial | 0.00 |
| 2 | C5-C6-C7-C8 -123°; C7-C8-C9-N10 -4°; N10-C11-N12-O13 -12°; C11-N12-O13-H35 4°; C1 on C2 equatorial; C7 on C6 equatorial; hydrogen bond O13-H···N10 1.88 Å | 0.17 |
| 3 | C5-C6-C7-C8 -1°; C7-C8-C9-N10 175°; N10-C11-N12-O13 149°; C11-N12-O13-H35 126°; C1 on C2 equatorial; C7 on C6 equatorial | 0.76 |
| 4 | C5-C6-C7-C8 121°; C7-C8-C9-N10 176°; N10-C11-N12-O13 11°; C11-N12-O13-H35 -4°; C1 on C2 equatorial; C7 on C6 equatorial; hydrogen bond O13-H···N10 1.88 Å | 1.30 |